**Computed bond strengths of O=C(OCC(=O)n1cccc1)C1CSOC1(C(=O)CF)[N+](=O)[O-] (isolated molecules, 298.15 K, some bonds left out, ±0.03 eV)**

bond,radicals formed,bond dissociation enthalpy (eV)
C-H,O=C(OCC(=O)n1c[c]cc1)C1CSOC1(C(=O)CF)[N+](=O)[O-] + [H],5.191
C-H,O=C(OCC(=O)n1[c]ccc1)C1CSOC1(C(=O)CF)[N+](=O)[O-] + [H],5.184
C-O,O=[C]C1CSOC1(C(=O)CF)[N+](=O)[O-] + [O]CC(=O)n1cccc1,4.535
C-F,[CH2]C(=O)C1([N+](=O)[O-])OSCC1C(=O)OCC(=O)n1cccc1 + [F],4.425
C-H,O=C(O[CH]C(=O)n1cccc1)C1CSOC1(C(=O)CF)[N+](=O)[O-] + [H],4.175
C-H,O=C(OCC(=O)n1cccc1)[C]1CSOC1(C(=O)CF)[N+](=O)[O-] + [H],4.071
C-C,O=[C]OCC(=O)n1cccc1 + O=C(CF)C1([N+](=O)[O-])[CH]CSO1,4.048
C-H,O=C(OCC(=O)n1cccc1)C1[CH]SOC1(C(=O)CF)[N+](=O)[O-] + [H],3.979
C-H,O=C(OCC(=O)n1cccc1)C1CSOC1(C(=O)[CH]F)[N+](=O)[O-] + [H],3.936
C-C,[CH2]OC(=O)C1CSOC1(C(=O)CF)[N+](=O)[O-] + O=[C]n1cccc1,3.820
C-C,O=[C]C1([N+](=O)[O-])OSCC1C(=O)OCC(=O)n1cccc1 + [CH2]F,3.799
C-O,[O]C(=O)C1CSOC1(C(=O)CF)[N+](=O)[O-] + [CH2]C(=O)n1cccc1,3.780
C-N,O=[C]COC(=O)C1CSOC1(C(=O)CF)[N+](=O)[O-] + C1=C[N]C=C1,3.691
C-C,O=C(OCC(=O)n1cccc1)C1CSO[C]1[N+](=O)[O-] + O=[C]CF,3.240